## Effects of one substituent, calculated (gas phase, 298.15 K, ±0.5 kcal/mol)

### Bond dissociation enthalpy

| substituent | molecule | product | bond dissociation enthalpy (kcal/mol) |
| --- | --- | --- | --- |
| H | O=CCCC(=O)C=O | [CH2]C=O + [CH2]C(=O)C=O | 77.0 |
| carboxymethyl | O=CC(=O)CCC(=O)CC(=O)O | [CH2]C(=O)C=O + [CH2]C(=O)CC(=O)O | 78.8 |
| methyl | CC(=O)CCC(=O)C=O | [CH2]C(C)=O + [CH2]C(=O)C=O | 78.9 |
| allyl | C=CCC(=O)CCC(=O)C=O | [CH2]C(=O)CC=C + [CH2]C(=O)C=O | 78.9 |
| chloro | O=CC(=O)CCC(=O)Cl | [CH2]C(=O)C=O + [CH2]C(=O)Cl | 79.0 |

### Proton affinity

| substituent | molecule | product | proton affinity (kcal/mol) |
| --- | --- | --- | --- |
| formyl | NC(=O)CNC(=O)NCC=O | NC(=O)CNC(=[OH+])NCC=O | 224.9 |
| H | CNC(=O)NCC(N)=O | CNC(=[OH+])NCC(N)=O | 226.2 |
| acetyl | CC(=O)CNC(=O)NCC(N)=O | CC(=O)CNC(=[OH+])NCC(N)=O | 226.3 |
| ethynyl | C#CCNC(=O)NCC(N)=O | C#CCNC(=[OH+])NCC(N)=O | 226.6 |
| aminomethyl | NCCNC(=O)NCC(N)=O | NCCNC(=[OH+])NCC(N)=O | 234.0 |